Calculated hydrolysis of the C(=O)-N bond with O by substituent (isolated molecules, 298.15 K, machine-learned potential, ±0.8 kcal/mol)

substituent: molecule; product; reaction enthalpy (kcal/mol)
chloro: O=C(NC(Cl)C(F)(F)F)c1ccccc1; NC(Cl)C(F)(F)F + O=C(O)c1ccccc1; 0.5
cyano: N#CC(NC(=O)c1ccccc1)C(F)(F)F; N#CC(N)C(F)(F)F + O=C(O)c1ccccc1; 2.1
trifluoromethyl: O=C(NC(C(F)(F)F)C(F)(F)F)c1ccccc1; NC(C(F)(F)F)C(F)(F)F + O=C(O)c1ccccc1; 2.4
methoxy: COC(NC(=O)c1ccccc1)C(F)(F)F; COC(N)C(F)(F)F + O=C(O)c1ccccc1; 2.5
H: O=C(NCC(F)(F)F)c1ccccc1; NCC(F)(F)F + O=C(O)c1ccccc1; 2.6
formyl: O=CC(NC(=O)c1ccccc1)C(F)(F)F; NC(C=O)C(F)(F)F + O=C(O)c1ccccc1; 3.8
isopropyl: CC(C)C(NC(=O)c1ccccc1)C(F)(F)F; CC(C)C(N)C(F)(F)F + O=C(O)c1ccccc1; 3.9
acetyl: CC(=O)C(NC(=O)c1ccccc1)C(F)(F)F; CC(=O)C(N)C(F)(F)F + O=C(O)c1ccccc1; 4.3